## Enthalpies of isomers of C15H18N2O3S2 (computed, isolated molecules, 298.15 K, ±4 kJ/mol)

isomer: enthalpy above the lowest of these (kJ/mol)
- COc1cc(Sc2cccc(S(N)(=O)=O)c2)cnc1C(C)C: 0.0
- CCO[C@H]1Cc2ccccc2[C@H](NS(=O)(=O)c2cscn2)C1: 1.6
- CO[C@]1(Nc2cccs2)CSC[C@H](NC(=O)c2ccco2)C1: 27.8
- CN[C@H]1C[C@H](O[C@H](C=O)c2ccsc2)[C@@H](Cc2cocn2)S1: 92.6